Computed bond lengths and angles of C#C[C@H]1C[C@@H](S)CC[C@H]1C=C (gas phase, atoms numbered as in the SMILES, hydrogens last)

bond: length (Å)
C1#C2: 1.206
C2-C3: 1.462
C3-C4: 1.535
C4-C5: 1.523
C5-S6: 1.816
C5-C7: 1.523
C7-C8: 1.529
C8-C9: 1.528
C9-C10: 1.505
C10=C11: 1.333
C9-C3: 1.547

angle: value (degrees)
C1-C2-C3: 179.2
C2-C3-C4: 111.2
C2-C3-C9: 112.3
C4-C3-C9: 111.1
C3-C4-C5: 110.4
C4-C5-S6: 112.0
C4-C5-C7: 111.1
S6-C5-C7: 112.2
C5-C7-C8: 111.1
C7-C8-C9: 113.0
C8-C9-C10: 114.8
C8-C9-C3: 108.7
C10-C9-C3: 111.6
C9-C10-C11: 126.7